# Geometry (calculated, isolated molecules, Å, at the energy minimum)

33
C10H16ClN3O2S
C -0.6936 -0.7189 -1.1858
C -0.0033 1.5699 -1.6872
O 2.0370 0.1695 1.1064
C 1.8024 1.2075 2.0651
Cl 0.1339 3.9850 0.7502
H -2.6685 -1.1928 -1.8066
C 0.3483 1.6127 2.1016
H 1.4502 -1.8769 1.0727
H -1.6802 0.6021 -2.3263
H 0.1745 2.3367 2.8951
H -2.0348 -3.2460 -0.1513
H 1.9416 -0.1243 -0.8718
H -0.2636 0.7324 2.2992
O -1.8887 -2.8990 -1.0347
N 0.1120 -0.6832 0.0325
H 0.7109 -2.7032 -0.3073
H -1.1107 2.0177 0.5575
C -0.0579 2.1927 0.7522
C -0.4702 -2.5741 1.4153
H -0.4247 2.5490 -1.9124
H -2.4405 -1.1534 -0.0498
H 1.6702 2.2479 -0.5307
C 1.2754 0.2236 -0.0716
H 2.1301 0.8004 3.0180
H -0.2877 -2.6908 -2.5003
H 0.6587 1.2851 -2.5151
C 0.7856 1.6248 -0.3944
H 2.4323 2.0687 1.8243
N -1.2885 -3.0344 2.0911
C -2.0096 -1.4933 -0.9915
S 0.2296 -1.4660 -2.6536
C 0.5287 -1.9982 0.5088
N -1.0987 0.6288 -1.4998
SMILES: N#CCN1[C@@H]2OCC[C@@H](Cl)[C@@H]2CN[C@]1(S)CO

33
C10H16ClN3O2S
H 3.6887 0.9841 -0.6257
H -1.9876 1.0644 0.1087
H 3.6735 1.0925 1.9037
H -0.5836 -1.3200 2.7638
C 3.0184 0.4214 1.3498
H -1.1112 0.1979 2.0395
N -0.2412 -0.7316 -0.9938
C -0.4043 1.1593 -2.5507
H 2.3535 1.9700 -0.0059
C -0.1813 -0.2922 -2.3772
C 1.7100 0.2191 2.0995
S -2.3998 -2.3159 -1.4011
H 0.2546 1.1026 -0.0369
C -2.5224 0.2354 -0.3600
H 0.8025 -0.5218 -2.7762
H 1.1782 -1.5559 1.0802
C 2.7681 0.9583 -0.0491
O 1.8812 0.1062 -0.7637
H 1.8753 -0.2920 3.0449
C 0.7334 -0.5695 1.2391
C -0.6468 -0.7703 1.8244
C 0.6183 0.0633 -0.1352
Cl 1.0317 1.8261 2.5685
H -3.3519 -0.0433 0.2908
H -3.1894 -1.5005 -2.1119
H -0.9279 -0.8352 -2.9511
H 3.5097 -0.5509 1.2710
N -1.3899 -1.5911 0.8731
H -2.5999 1.4066 -1.9200
C -1.5828 -0.9938 -0.4420
O -3.0732 0.6349 -1.5989
N -0.6089 2.2979 -2.5945
H -2.2949 -1.8561 1.2371
SMILES: N#CCN1[C@@H]2OCC[C@@H](Cl)[C@H]2CN[C@@]1(S)CO

33
C10H16ClN3O2S
H 1.5858 0.9857 1.4886
N 0.5087 -2.8309 -1.6513
H -1.1441 3.0627 -1.2497
N -1.1717 -0.4812 0.3411
O -0.2009 -2.6395 3.2094
Cl 1.4104 3.2715 0.0217
C 0.5378 2.2758 -2.3526
C -0.4077 -0.9147 1.5193
H -0.6570 -3.0397 1.2447
H -2.0802 -1.0289 -1.4263
N 1.0366 -1.0130 1.3219
H -1.9297 -2.2707 2.2259
H 1.0352 -0.1519 -1.2872
C -0.8625 -2.2901 2.0178
S -0.7981 0.3403 2.8019
H 0.8196 3.2527 -2.7435
C -0.9322 2.2686 -1.9712
O -1.3153 1.0127 -1.4204
C -0.5989 0.7348 -0.2420
C -0.4017 -2.2571 -1.2252
C -1.5295 -1.5072 -0.6221
H 0.7364 -2.4777 3.0535
H -1.5613 2.4141 -2.8453
H 1.2079 -1.7924 0.6918
H -0.7601 1.5404 0.4824
C 0.8998 0.6228 -0.5256
H -0.1146 -0.2805 3.7683
H 2.4516 1.8013 -1.4555
C 1.6304 0.1926 0.7445
H 0.7072 1.5312 -3.1337
H -2.1918 -2.2299 -0.1520
H 2.6800 -0.0105 0.5324
C 1.4099 1.9088 -1.1617
SMILES: N#CCN1[C@@H]2OCC[C@@H](Cl)[C@H]2CN[C@]1(S)CO

31
C12H18O
C 0.8933 -0.8512 -0.5658
C -0.3321 -1.1098 2.2036
H 1.5835 -0.1294 2.0060
H 2.1467 -2.5719 -2.1893
O -0.8764 3.0646 -0.7609
C 2.3684 -1.5261 -1.9831
H -2.7562 2.3843 -1.4854
H 3.2381 -1.2272 -2.5632
C 0.4020 0.3253 0.2562
C -1.3622 2.1157 0.1920
H 0.3080 -0.9855 -2.7576
C 0.5381 0.0602 1.7562
H 0.2628 -1.7276 -0.3943
H 0.1186 -2.0596 1.8994
H -1.2356 2.4301 1.2237
H -1.1810 0.5455 -1.1792
H -2.8288 3.7172 -0.2220
H 2.9960 -0.3732 -0.2298
C -1.7170 -1.0144 1.6364
H -0.3848 -1.1421 3.2933
H -2.4874 -1.6327 2.0817
H 1.3419 0.3861 -2.3097
H 2.6575 -2.0610 0.2039
C -2.2910 2.8760 -0.6393
C -1.0509 0.6699 -0.0987
C 1.0978 -0.6536 -2.0867
C -2.0354 -0.2188 0.6122
C 2.3848 -1.2464 -0.4647
H -3.0615 -0.1868 0.2637
H 0.2392 0.9542 2.3088
H 1.0234 1.1878 -0.0073
SMILES: C1=C[C@@H]([C@@H]2CO2)[C@H](C2CCC2)CC1

10
C3H4FNO
F -2.6061 1.5866 -0.3475
H 0.4458 -1.2309 1.3912
C -1.5927 0.7750 -0.5998
H 1.9655 -1.3356 0.4599
N -0.5274 0.8814 0.0450
H -1.8207 0.0646 -1.3884
H 1.5975 0.0874 1.4728
C 0.5154 -0.0063 -0.3475
C 1.1833 -0.6741 0.8145
O 0.8395 -0.1480 -1.5001
SMILES: CC(=O)/N=C/F

10
C3H4FNO
H -0.1879 1.8203 0.8605
O 1.1629 -0.9472 1.2619
H 0.5939 1.4022 -0.6587
H 1.5737 1.5335 0.8240
C 0.3887 -0.2238 0.6960
C -1.0859 -1.2022 -0.8109
H -2.0341 -1.5878 -1.1570
F -0.1275 -1.3402 -1.7401
C 0.6142 1.2329 0.4178
N -0.8981 -0.6878 0.3063
SMILES: CC(=O)/N=C\F